Computed conformers (isolated molecules, atoms numbered as in the SMILES, hydrogens last, ±0.004 eV):

C#CCCC(=O)C[C@@H](O)c1ccccc1

| conformer | shape | energy above the lowest (eV) |
| --- | --- | --- |
| 1 | C2-C3-C4-C5 -180°; C3-C4-C5-O6 -3°; C4-C5-C7-C8 174°; C5-C7-C8-O9 61°; C7-C8-O9-H24 -63°; hydrogen bond O9-H···O6 2.08 Å | 0.000 |
| 2 | C2-C3-C4-C5 64°; C3-C4-C5-O6 68°; C4-C5-C7-C8 171°; C5-C7-C8-O9 62°; C7-C8-O9-H24 -62°; hydrogen bond O9-H···O6 2.08 Å | 0.018 |
| 3 | C2-C3-C4-C5 -69°; C3-C4-C5-O6 -24°; C4-C5-C7-C8 170°; C5-C7-C8-O9 62°; C7-C8-O9-H24 -61°; hydrogen bond O9-H···O6 2.06 Å | 0.019 |
| 4 | C2-C3-C4-C5 72°; C3-C4-C5-O6 9°; C4-C5-C7-C8 -118°; C5-C7-C8-O9 -66°; C7-C8-O9-H24 38°; hydrogen bond O9-H···O6 1.97 Å | 0.041 |

C=C(C)[C@@H](O)CC(=O)CN(C)C

| conformer | shape | energy above the lowest (eV) |
| --- | --- | --- |
| 1 | C1-C2-C4-O5 -135°; C2-C4-O5-H19 64°; C2-C4-C6-C7 -63°; C4-C6-C7-O8 121°; C6-C7-C9-N10 79°; hydrogen bond O5-H···N10 1.83 Å | 0.000 |
| 2 | C1-C2-C4-O5 -7°; C2-C4-O5-H19 89°; C2-C4-C6-C7 -62°; C4-C6-C7-O8 -68°; C6-C7-C9-N10 34°; hydrogen bond O5-H···O8 2.03 Å | 0.010 |
| 3 | C1-C2-C4-O5 134°; C2-C4-O5-H19 -176°; C2-C4-C6-C7 178°; C4-C6-C7-O8 8°; C6-C7-C9-N10 44°; hydrogen bond O5-H···O8 2.07 Å | 0.012 |
| 4 | C1-C2-C4-O5 -127°; C2-C4-O5-H19 -170°; C2-C4-C6-C7 179°; C4-C6-C7-O8 5°; C6-C7-C9-N10 -41°; hydrogen bond O5-H···O8 2.06 Å | 0.026 |
| 5 | C1-C2-C4-O5 121°; C2-C4-O5-H19 -58°; C2-C4-C6-C7 69°; C4-C6-C7-O8 38°; C6-C7-C9-N10 62° | 0.066 |

C=C(C)[C@@H](O)CC(=O)CSC

| conformer | shape | energy above the lowest (eV) |
| --- | --- | --- |
| 1 | C1-C2-C4-O5 -11°; C2-C4-O5-H18 -177°; C2-C4-C6-C7 176°; C4-C6-C7-O8 12°; C6-C7-C9-S10 83°; hydrogen bond O5-H···O8 2.05 Å | 0.000 |
| 2 | C1-C2-C4-O5 125°; C2-C4-O5-H18 -59°; C2-C4-C6-C7 71°; C4-C6-C7-O8 30°; C6-C7-C9-S10 77° | 0.039 |
| 3 | C1-C2-C4-O5 -126°; C2-C4-O5-H18 -168°; C2-C4-C6-C7 180°; C4-C6-C7-O8 0°; C6-C7-C9-S10 -77°; hydrogen bond O5-H···O8 2.08 Å | 0.039 |
| 4 | C1-C2-C4-O5 119°; C2-C4-O5-H18 -54°; C2-C4-C6-C7 -178°; C4-C6-C7-O8 152°; C6-C7-C9-S10 -67° | 0.093 |
| 5 | C1-C2-C4-O5 131°; C2-C4-O5-H18 -62°; C2-C4-C6-C7 64°; C4-C6-C7-O8 73°; C6-C7-C9-S10 -76° | 0.100 |

C=C(C)[C@@H](O)CC(=O)C[SiH3]

| conformer | shape | energy above the lowest (eV) |
| --- | --- | --- |
| 1 | C1-C2-C4-O5 -10°; C2-C4-O5-H17 -176°; C2-C4-C6-C7 176°; C4-C6-C7-O8 10°; C6-C7-C9-Si10 92°; hydrogen bond O5-H···O8 2.05 Å | 0.000 |
| 2 | C1-C2-C4-O5 -126°; C2-C4-O5-H17 -172°; C2-C4-C6-C7 178°; C4-C6-C7-O8 9°; C6-C7-C9-Si10 92°; hydrogen bond O5-H···O8 2.03 Å | 0.018 |
| 3 | C1-C2-C4-O5 -8°; C2-C4-O5-H17 -174°; C2-C4-C6-C7 178°; C4-C6-C7-O8 4°; C6-C7-C9-Si10 178°; hydrogen bond O5-H···O8 2.08 Å | 0.057 |
| 4 | C1-C2-C4-O5 2°; C2-C4-O5-H17 73°; C2-C4-C6-C7 -63°; C4-C6-C7-O8 -32°; C6-C7-C9-Si10 79°; hydrogen bond O5-H···O8 2.00 Å | 0.066 |
| 5 | C1-C2-C4-O5 133°; C2-C4-O5-H17 -62°; C2-C4-C6-C7 73°; C4-C6-C7-O8 29°; C6-C7-C9-Si10 90° | 0.082 |

C=C(C)[C@@H](O)CC(=O)Cc1ccc(C#N)cc1

| conformer | shape | energy above the lowest (eV) |
| --- | --- | --- |
| 1 | C1-C2-C4-O5 136°; C2-C4-O5-H24 -177°; C2-C4-C6-C7 177°; C4-C6-C7-O8 13°; C6-C7-C9-C10 79°; hydrogen bond O5-H···O8 2.07 Å | 0.000 |
| 2 | C1-C2-C4-O5 126°; C2-C4-O5-H24 -59°; C2-C4-C6-C7 69°; C4-C6-C7-O8 36°; C6-C7-C9-C10 71° | 0.008 |
| 3 | C1-C2-C4-O5 135°; C2-C4-O5-H24 -174°; C2-C4-C6-C7 178°; C4-C6-C7-O8 5°; C6-C7-C9-C10 175°; hydrogen bond O5-H···O8 2.10 Å | 0.035 |
| 4 | C1-C2-C4-O5 117°; C2-C4-O5-H24 -59°; C2-C4-C6-C7 175°; C4-C6-C7-O8 -78°; C6-C7-C9-C10 68° | 0.036 |

C=C(C)[C@@H](O)CC(=O)Cc1cccs1

| conformer | shape | energy above the lowest (eV) |
| --- | --- | --- |
| 1 | C1-C2-C4-O5 -8°; C2-C4-O5-H21 -176°; C2-C4-C6-C7 175°; C4-C6-C7-O8 11°; C6-C7-C9-C10 71°; hydrogen bond O5-H···O8 2.06 Å | 0.000 |
| 2 | C1-C2-C4-O5 123°; C2-C4-O5-H21 -58°; C2-C4-C6-C7 70°; C4-C6-C7-O8 35°; C6-C7-C9-C10 72° | 0.022 |
| 3 | C1-C2-C4-O5 -128°; C2-C4-O5-H21 -172°; C2-C4-C6-C7 178°; C4-C6-C7-O8 10°; C6-C7-C9-C10 77°; hydrogen bond O5-H···O8 2.05 Å | 0.023 |
| 4 | C1-C2-C4-O5 -10°; C2-C4-O5-H21 89°; C2-C4-C6-C7 -62°; C4-C6-C7-O8 -63°; C6-C7-C9-C10 46°; hydrogen bond O5-H···O8 1.99 Å | 0.027 |
| 5 | C1-C2-C4-O5 133°; C2-C4-O5-H21 -174°; C2-C4-C6-C7 178°; C4-C6-C7-O8 4°; C6-C7-C9-C10 180°; hydrogen bond O5-H···O8 2.09 Å | 0.054 |